**Bond lengths and angles (calculated, gas phase, atoms numbered as in the SMILES, hydrogens last)**

CSCS[C@H]1CC[C@H]([C@H](O)c2ccnnn2)OC1

| bond | length (Å) |
| --- | --- |
| C1-S2 | 1.798 |
| S2-C3 | 1.805 |
| C3-S4 | 1.810 |
| S4-C5 | 1.813 |
| C5-C6 | 1.522 |
| C6-C7 | 1.528 |
| C7-C8 | 1.516 |
| C8-C9 | 1.529 |
| C9-O10 | 1.411 |
| C9-C11 | 1.502 |
| C11:C12 | 1.383 |
| C12:C13 | 1.379 |
| C13:N14 | 1.337 |
| N14:N15 | 1.320 |
| N15:N16 | 1.322 |
| C8-O17 | 1.425 |
| O17-C18 | 1.420 |
| C18-C5 | 1.522 |
| N16:C11 | 1.338 |

| angle | value (degrees) |
| --- | --- |
| C1-S2-C3 | 98.6 |
| S2-C3-S4 | 116.8 |
| C3-S4-C5 | 103.4 |
| S4-C5-C6 | 115.6 |
| S4-C5-C18 | 110.8 |
| C6-C5-C18 | 110.3 |
| C5-C6-C7 | 109.7 |
| C6-C7-C8 | 109.8 |
| C7-C8-C9 | 115.1 |
| C7-C8-O17 | 110.4 |
| C9-C8-O17 | 104.1 |
| C8-C9-O10 | 109.6 |
| C8-C9-C11 | 111.7 |
| O10-C9-C11 | 107.7 |

CN(C)[C@H]1CN1

| bond | length (Å) |
| --- | --- |
| C1-N2 | 1.454 |
| N2-C3 | 1.456 |
| N2-C4 | 1.430 |
| C4-C5 | 1.471 |
| C5-N6 | 1.479 |
| N6-C4 | 1.459 |

| angle | value (degrees) |
| --- | --- |
| C1-N2-C3 | 110.5 |
| C1-N2-C4 | 110.8 |
| C3-N2-C4 | 110.3 |
| N2-C4-C5 | 117.7 |
| N2-C4-N6 | 117.5 |
| C5-C4-N6 | 60.6 |
| C4-C5-N6 | 59.3 |
| C5-N6-C4 | 60.1 |

CS/C=C/CC(=O)O

| bond | length (Å) |
| --- | --- |
| C1-S2 | 1.802 |
| S2-C3 | 1.749 |
| C3=C4 | 1.334 |
| C4-C5 | 1.494 |
| C5-C6 | 1.507 |
| C6=O7 | 1.201 |
| C6-O8 | 1.350 |

| angle | value (degrees) |
| --- | --- |
| C1-S2-C3 | 99.3 |
| S2-C3-C4 | 123.2 |
| C3-C4-C5 | 122.5 |
| C4-C5-C6 | 112.6 |
| C5-C6-O7 | 126.1 |
| C5-C6-O8 | 111.2 |
| O7-C6-O8 | 122.7 |